# Conformers of NNc1ccc(S(N)(=O)=O)cc1[N+](=O)[O-], computed (gas phase, atoms numbered as in the SMILES, hydrogens last, ±0.1 kcal/mol)

| conformer | shape | ΔE (kcal/mol) |
| --- | --- | --- |
| 1 | H16-N1-N2-C3 124°; N1-N2-C3-C4 -3°; C5-C6-S7-N8 -79°; C6-S7-N8-H21 129°; C11-C12-N13-O14 -1°; hydrogen bond N2-H···O15 1.86 Å | 0.00 |
| 2 | H16-N1-N2-C3 59°; N1-N2-C3-C4 1°; C5-C6-S7-N8 -84°; C6-S7-N8-H21 -109°; C11-C12-N13-O14 0°; hydrogen bond N2-H···O15 1.89 Å | 0.90 |